**Isomers, computed (isolated molecules, 298.15 K)**

C13H11F2N3O2S (±0.013 eV)

{"isomer": "NS(=O)(=O)C(F)(F)c1cccc(/C=C/c2ncccn2)c1", "relative_enthalpy_ev": 0.000}
{"isomer": "NS(=O)(=O)C(F)(F)c1cccc(/C=C\\c2ncccn2)c1", "relative_enthalpy_ev": 0.123}

C12H23N3O2 (±0.03 eV)

{"isomer": "CN[C@@]12NC[C@@H](OC[C@H]3CCNC3)[C@@H]1CCO2", "relative_enthalpy_ev": 0.826}
{"isomer": "COC(=O)[C@@H](N[C@@H]1CC[C@H](N)C1)[C@H]1CCCN1", "relative_enthalpy_ev": 0.000}
{"isomer": "CCN(C)[C@@H]1C[C@@H]2[C@H]1NC[C@H]2/C(CCO)=N\\O", "relative_enthalpy_ev": 2.694}
{"isomer": "CC[C@@H]1C[C@H]1N[C@@H](C(=O)O)[C@@H]1CNC[C@H](N)C1", "relative_enthalpy_ev": 0.308}

C4H7Cl2N (±0.014 eV)

{"isomer": "ClC/C=N/CCCl", "relative_enthalpy_ev": 0.000}
{"isomer": "ClC[C@@H]1N[C@H]1CCl", "relative_enthalpy_ev": 0.439}

C11H17NO2 (±0.01 eV)

{"isomer": "C=CO[C@@H](/C=C/C1CCC1)NC(C)=O", "relative_enthalpy_ev": 0.000}
{"isomer": "C=CO[C@@H](/C=C\\C1CCC1)NC(C)=O", "relative_enthalpy_ev": 0.009}